## Conformers of C(=N/c1ccccn1)/c1ccccc1, calculated (isolated molecules, atoms numbered as in the SMILES, hydrogens last, ±0.1 kcal/mol)

conformer: shape | relative energy (kcal/mol)
- 1: C1-N2-C3-C4 -120°; N2-C1-C9-C10 24° | 0.00
- 2: C1-N2-C3-C4 80°; N2-C1-C9-C10 29° | 0.18